Reaction enthalpies from bond strengths (calculated, gas phase, 298.15 K, bond dissociation enthalpies in kcal/mol, from a machine-learned potential, ±0.5 kcal/mol)

NC(C(=O)NCCl)[N+](=O)[O-] + hydrogen sulfide (S) -> NC(C(=O)NC(S)Cl)[N+](=O)[O-] + hydrogen ([H][H]): ΔH 16.0 kcal/mol
  broken: C-H in NC(C(=O)NCCl)[N+](=O)[O-] 95.4, S-H in hydrogen sulfide (S) 90.9
  formed: C-S in NC(C(=O)NC(S)Cl)[N+](=O)[O-] 66.2, H-H in hydrogen ([H][H]) 104.1

NC(C(=O)NCO)[N+](=O)[O-] + chlorine (ClCl) -> NC(Cl)(C(=O)NCO)[N+](=O)[O-] + hydrogen chloride (Cl): ΔH -25.1 kcal/mol
  broken: C-H in NC(C(=O)NCO)[N+](=O)[O-] 75.9, Cl-Cl in chlorine (ClCl) 57.8
  formed: C-Cl in NC(Cl)(C(=O)NCO)[N+](=O)[O-] 55.8, H-Cl in hydrogen chloride (Cl) 103.0